Calculated bond lengths and angles of N#CCNC(=O)OCO (gas phase, atoms numbered as in the SMILES, hydrogens last)

bond	length (Å)
N1#C2	1.155
C2-C3	1.474
C3-N4	1.439
N4-C5	1.360
C5=O6	1.213
C5-O7	1.340
O7-C8	1.442
C8-O9	1.377

angle	value (degrees)
N1-C2-C3	178.5
C2-C3-N4	112.8
C3-N4-C5	119.8
N4-C5-O6	124.5
N4-C5-O7	110.7
O6-C5-O7	124.7
C5-O7-C8	113.0
O7-C8-O9	112.2